Deprotonation enthalpies of N=C(CS)C1CC1, computed (gas phase, 298.15 K, from a machine-learned potential, ±1.8 kJ/mol)

ion formed,atom,deprotonation enthalpy (kJ/mol)
N=C(C[S-])C1CC1,S,1439